Conformers, calculated (gas phase, atoms numbered as in the SMILES, hydrogens last, machine-learned potential, ±0.1 kcal/mol)

CC(C)(C)CC(=O)/C=C/c1ccccc1:

conformer: shape | energy above the lowest (kcal/mol)
1: C1-C2-C5-C6 180°; C2-C5-C6-O7 -89°; C5-C6-C8-C9 179°; C8-C9-C10-C11 175° | 0.00
2: C1-C2-C5-C6 59°; C2-C5-C6-O7 86°; C5-C6-C8-C9 -180°; C8-C9-C10-C11 -5° | 0.01
3: C1-C2-C5-C6 62°; C2-C5-C6-O7 -1°; C5-C6-C8-C9 -180°; C8-C9-C10-C11 4° | 0.05
4: C1-C2-C5-C6 -178°; C2-C5-C6-O7 -80°; C5-C6-C8-C9 4°; C8-C9-C10-C11 -177° | 0.16
5: C1-C2-C5-C6 -61°; C2-C5-C6-O7 1°; C5-C6-C8-C9 3°; C8-C9-C10-C11 10° | 0.28

CC(C)(C)CC(=O)/C=C\c1ccccc1:

1: C1-C2-C5-C6 -58°; C2-C5-C6-O7 -12°; C5-C6-C8-C9 -61°; C8-C9-C10-C11 -36° | 0.00
2: C1-C2-C5-C6 -57°; C2-C5-C6-O7 -14°; C5-C6-C8-C9 -57°; C8-C9-C10-C11 -38° | 0.03
3: C1-C2-C5-C6 57°; C2-C5-C6-O7 78°; C5-C6-C8-C9 -49°; C8-C9-C10-C11 -38° | 0.05
4: C1-C2-C5-C6 -66°; C2-C5-C6-O7 13°; C5-C6-C8-C9 -13°; C8-C9-C10-C11 -70° | 1.53

CC(C)/C=C\C(=O)CC(F)(F)F:

1: C1-C2-C4-C5 -142°; C4-C5-C6-O7 -20°; C5-C6-C8-C9 -66°; C6-C8-C9-F10 -53° | 0.00
2: C1-C2-C4-C5 -91°; C4-C5-C6-O7 12°; C5-C6-C8-C9 -79°; C6-C8-C9-F10 65° | 0.13
3: C1-C2-C4-C5 -146°; C4-C5-C6-O7 -14°; C5-C6-C8-C9 180°; C6-C8-C9-F10 61° | 0.48

CC(C)/C=C/C(=O)CC(F)F:

1: C1-C2-C4-C5 120°; C4-C5-C6-O7 -177°; C5-C6-C8-C9 165°; C6-C8-C9-F10 -73° | 0.00
2: C1-C2-C4-C5 118°; C4-C5-C6-O7 2°; C5-C6-C8-C9 165°; C6-C8-C9-F10 -73° | 0.46
3: C1-C2-C4-C5 4°; C4-C5-C6-O7 -170°; C5-C6-C8-C9 -104°; C6-C8-C9-F10 67° | 0.50
4: C1-C2-C4-C5 0°; C4-C5-C6-O7 5°; C5-C6-C8-C9 163°; C6-C8-C9-F10 -72° | 0.60
5: C1-C2-C4-C5 -2°; C4-C5-C6-O7 -1°; C5-C6-C8-C9 -136°; C6-C8-C9-F10 69° | 0.83

CC(C)/C=C/C(=O)CS(C)(=O)=O:

1: C1-C2-C4-C5 124°; C4-C5-C6-O7 -169°; C5-C6-C8-S9 -92°; C6-C8-S9-C10 -64° | 0.00
2: C1-C2-C4-C5 7°; C4-C5-C6-O7 -169°; C5-C6-C8-S9 -92°; C6-C8-S9-C10 -61° | 0.20
3: C1-C2-C4-C5 -1°; C4-C5-C6-O7 -169°; C5-C6-C8-S9 -93°; C6-C8-S9-C10 -61° | 0.33
4: C1-C2-C4-C5 -120°; C4-C5-C6-O7 7°; C5-C6-C8-S9 -86°; C6-C8-S9-C10 -64° | 0.71

CC(C)/C=C/C(=O)Cc1ccc(C(F)(F)F)cc1:

1: C1-C2-C4-C5 -117°; C4-C5-C6-O7 -177°; C5-C6-C8-C9 -79°; C6-C8-C9-C10 -50°; C11-C12-C13-F14 -68° | 0.00
2: C1-C2-C4-C5 123°; C4-C5-C6-O7 -178°; C5-C6-C8-C9 -79°; C6-C8-C9-C10 130°; C11-C12-C13-F14 -144° | 0.37
3: C1-C2-C4-C5 -118°; C4-C5-C6-O7 2°; C5-C6-C8-C9 -69°; C6-C8-C9-C10 -64°; C11-C12-C13-F14 -68° | 0.44
4: C1-C2-C4-C5 118°; C4-C5-C6-O7 1°; C5-C6-C8-C9 -63°; C6-C8-C9-C10 -57°; C11-C12-C13-F14 -89° | 0.49
5: C1-C2-C4-C5 -118°; C4-C5-C6-O7 4°; C5-C6-C8-C9 -61°; C6-C8-C9-C10 -60°; C11-C12-C13-F14 -25° | 0.51